## Bond dissociation enthalpies of O=C(COO)OCCl (computed, gas phase, 298.15 K, some bonds left out, ±1.9 kJ/mol)

| bond | radicals formed | bond dissociation enthalpy (kJ/mol) |
| --- | --- | --- |
| C-H | O=C(COO)O[CH]Cl + hydrogen atom, [H] | 407 |
| C-O | O=[C]COO + [O]CCl | 397 |
| C-H | O=C([CH]OO)OCCl + hydrogen atom, [H] | 379 |
| O-H | [O]OCC(=O)OCCl + hydrogen atom, [H] | 372 |
| C-O | [O]C(=O)COO + [CH2]Cl | 364 |
| C-Cl | [CH2]OC(=O)COO + chlorine atom, [Cl] | 337 |
| C-O | [CH2]C(=O)OCCl + [O]O | 265 |
| O-O | [O]CC(=O)OCCl + hydroxyl radical, [OH] | 193 |